## Computed reaction enthalpies from bond strengths (gas phase, 298.15 K, bond dissociation enthalpies in kJ/mol, ±2 kJ/mol)

CC(=O)Oc1ccccc1C1CC1 + hydrogen chloride, Cl → O=C(CCl)Oc1ccccc1C1CC1 + hydrogen, [H][H]; broken C-H in CC(=O)Oc1ccccc1C1CC1 412.7, Cl-H in hydrogen chloride, Cl 431.1; formed C-Cl in O=C(CCl)Oc1ccccc1C1CC1 320.2, H-H in hydrogen, [H][H] 435.4; ΔH 843.8 - 755.6 = 88.2 kJ/mol